**Computed tautomeric equilibria (gas phase, 298.15 K, ±0.6 kcal/mol)**

tautomer A: tautomer B | ΔH (A to B) (kcal/mol) | ΔG (A to B) (kcal/mol)
C=C(O)NCC=CC(O)=C[N+](=O)[O-]: CC(=O)NCC=CC(=O)C[N+](=O)[O-] | -22.1 | -24.0
C=C(O)NCC=CC(=O)C=[N+]([O-])O: CC(=O)NCC=CC(=O)C[N+](=O)[O-] | -32.5 | -33.6
C=C(O)NCC=CC(=O)C[N+](=O)[O-]: CC(=O)NCC=CC(=O)C[N+](=O)[O-] | -24.6 | -25.6
CC(O)=NCC=CC(=O)C=[N+]([O-])O: CC(=O)NCC=CC(=O)C[N+](=O)[O-] | -14.8 | -16.2
OC(O)=CN=C(O)OCC(F)(F)F: O=C(O)CNC(=O)OCC(F)(F)F | -38.5 | -38.6
O=C(O)CN=C(O)OCC(F)(F)F: O=C(O)CNC(=O)OCC(F)(F)F | -19.1 | -20.2
O=C(NC=C(O)O)OCC(F)(F)F: O=C(O)CNC(=O)OCC(F)(F)F | -21.0 | -22.1
C=CC(OC(=C)O)c1ccc(N)cc1: C=CC(OC(C)=O)c1ccc(N)cc1 | -26.1 | -26.7
O=CCOCc1cccs1: OC=COCc1cccs1 | 4.9 | 4.8
CN(C)CC(=O)CC#N: CN(C)CC(O)=CC#N | 1.1 | 1.9
CN(C)C=C(O)CC#N: CN(C)CC(O)=CC#N | -3.9 | -3.3
CC(O)=CC1C=CCCC1: CC(=O)CC1C=CCCC1 | -9.9 | -10.9
C=C(O)CC1C=CCCC1: CC(=O)CC1C=CCCC1 | -11.5 | -12.1
C=C1C=CC(C(=O)C(O)C=C(O)OC)C=C1: COC(=O)CC(=O)C(O)c1ccc(C)cc1 | -50.0 | -51.9
C=C1C=CC(C(=O)C(O)CC(=O)OC)C=C1: COC(=O)CC(=O)C(O)c1ccc(C)cc1 | -27.1 | -28.7
COC(=O)C=C(O)C(O)c1ccc(C)cc1: COC(=O)CC(=O)C(O)c1ccc(C)cc1 | -1.0 | -1.6
C=C1C=CC(C(O)C(=O)CC(=O)OC)C=C1: COC(=O)CC(=O)C(O)c1ccc(C)cc1 | -28.2 | -29.2
COC(=O)CCCCCN=C(C)O: COC(=O)CCCCCNC(C)=O | -15.7 | -15.0
C=C(O)NCCCCCC(=O)OC: COC(=O)CCCCCNC(C)=O | -27.5 | -27.0
COC(O)=CCCCCN=C(C)O: COC(=O)CCCCCNC(C)=O | -38.9 | -39.4
COC(O)=CCCCCNC(C)=O: COC(=O)CCCCCNC(C)=O | -29.0 | -29.9